Calculated bond strengths (isolated molecules, 298.15 K, ±0.02 eV)

**O=C(NCCl)OC[N+](=O)[O-]**

bond,radicals formed,bond dissociation enthalpy (eV)
C-N,O=[C]OC[N+](=O)[O-] + [NH]CCl,4.563
C-N,[NH]C(=O)OC[N+](=O)[O-] + [CH2]Cl,4.189
C-Cl,[CH2]NC(=O)OC[N+](=O)[O-] + [Cl],3.410
C-O,O=[C]NCCl + [O]C[N+](=O)[O-],4.341
C-O,[O]C(=O)NCCl + [CH2][N+](=O)[O-],3.863
N-H,O=C([N]CCl)OC[N+](=O)[O-] + [H],4.864
C-H,O=C(N[CH]Cl)OC[N+](=O)[O-] + [H],4.167
C-H,O=C(NCCl)O[CH][N+](=O)[O-] + [H],4.352
C-N,[CH2]OC(=O)NCCl + O=[N+][O-],2.561

**O=C(NCF)OCC1CC1**

bond,radicals formed,bond dissociation enthalpy (eV)
C-N,O=[C]OCC1CC1 + [NH]CF,4.377
C-N,[NH]C(=O)OCC1CC1 + [CH2]F,4.418
C-F,[CH2]NC(=O)OCC1CC1 + [F],4.775
C-O,O=[C]NCF + [O]CC1CC1,4.362
C-O,[O]C(=O)NCF + [CH2]C1CC1,3.830
C-C,[CH2]OC(=O)NCF + [CH]1CC1,4.298
N-H,O=C([N]CF)OCC1CC1 + [H],4.789
C-H,O=C(N[CH]F)OCC1CC1 + [H],4.311
C-H,O=C(NCF)O[CH]C1CC1 + [H],4.235
C-H,O=C(NCF)OC[C]1CC1 + [H],4.674
C-H,O=C(NCF)OCC1[CH]C1 + [H],4.734

**O=C(NCF)OCCl**

bond,radicals formed,bond dissociation enthalpy (eV)
C-N,O=[C]OCCl + [NH]CF,4.317
C-N,[NH]C(=O)OCCl + [CH2]F,4.329
C-F,[CH2]NC(=O)OCCl + [F],4.706
C-O,O=[C]NCF + [O]CCl,4.096
C-O,[O]C(=O)NCF + [CH2]Cl,3.672
C-Cl,[CH2]OC(=O)NCF + [Cl],3.465
N-H,O=C([N]CF)OCCl + [H],4.799
C-H,O=C(N[CH]F)OCCl + [H],4.292
C-H,O=C(NCF)O[CH]Cl + [H],4.221

**O=C(NCF)OCF**

bond,radicals formed,bond dissociation enthalpy (eV)
C-N,O=[C]OCF + [NH]CF,4.426
C-N,[NH]C(=O)OCF + [CH2]F,4.463
C-F,[CH2]NC(=O)OCF + [F],4.778
C-O,O=[C]NCF + [O]CF,4.155
C-O,[O]C(=O)NCF + [CH2]F,4.146
C-F,[CH2]OC(=O)NCF + [F],5.015
N-H,O=C([N]CF)OCF + [H],4.844
C-H,O=C(N[CH]F)OCF + [H],4.340
C-H,O=C(NCF)O[CH]F + [H],4.435

**O=C(NCF)OCO**

bond,radicals formed,bond dissociation enthalpy (eV)
C-N,O=[C]OCO + [NH]CF,4.464
C-N,[NH]C(=O)OCO + [CH2]F,4.463
C-F,[CH2]NC(=O)OCO + [F],4.779
C-O,O=[C]NCF + [O]CO,4.356
C-O,[O]C(=O)NCF + [CH2]O,4.115
C-O,[CH2]OC(=O)NCF + [OH],4.400
N-H,O=C([N]CF)OCO + [H],4.842
C-H,O=C(N[CH]F)OCO + [H],4.335
C-H,O=C(NCF)O[CH]O + [H],4.272
O-H,[O]COC(=O)NCF + [H],4.665

**O=C(NCF)OCS**

bond,radicals formed,bond dissociation enthalpy (eV)
C-N,O=[C]OCS + [NH]CF,4.441
C-N,[NH]C(=O)OCS + [CH2]F,4.447
C-F,[CH2]NC(=O)OCS + [F],4.781
C-O,O=[C]NCF + [O]CS,4.353
C-O,[O]C(=O)NCF + [CH2]S,3.673
C-S,[CH2]OC(=O)NCF + [SH],3.253
N-H,O=C([N]CF)OCS + [H],4.823
C-H,O=C(N[CH]F)OCS + [H],4.335
C-H,O=C(NCF)O[CH]S + [H],4.234
S-H,O=C(NCF)OC[S] + [H],3.815